Vibrations (calculated, gas phase, harmonic)

Cc1cc(C)c(CO)c(B(O)O)c1, C9H13BO3:

Harmonic vibrations (cm^-1): 19, 67, 78, 122, 147, 181, 193, 207, 231, 270, 325, 330, 357, 379, 422, 452, 500, 515, 569, 572, 584, 591, 681, 752, 803, 825, 865, 885, 934, 964, 1012, 1014, 1024, 1037, 1055, 1062, 1065, 1148, 1179, 1206, 1242, 1260, 1270, 1298, 1329, 1395, 1411, 1415, 1423, 1442, 1451, 1486, 1497, 1500, 1506, 1522, 1540, 1626, 1650, 3035, 3038, 3041, 3100, 3104, 3105, 3127, 3128, 3156, 3177, 3650, 3827, 3856
Zero-point energy: 563.6 kJ/mol
Entropy at 298.15 K (vibrations below 60 cm^-1 counted as 60): 475.0 J/(mol K)
Rotational constants (GHz): 0.948, 0.716, 0.427

Cc1cc(C)c(S(N)(=O)=O)o1, C6H9NO3S:

Harmonic vibrations (cm^-1): 36, 92, 103, 130, 153, 188, 250, 260, 272, 333, 354, 385, 455, 484, 521, 571, 591, 638, 659, 665, 757, 821, 880, 976, 1003, 1019, 1068, 1070, 1090, 1122, 1182, 1192, 1227, 1283, 1398, 1422, 1424, 1437, 1485, 1496, 1502, 1506, 1593, 1598, 1666, 3048, 3051, 3108, 3119, 3150, 3173, 3252, 3538, 3658
Zero-point energy: 403.4 kJ/mol
Entropy at 298.15 K (vibrations below 60 cm^-1 counted as 60): 439.9 J/(mol K)
Rotational constants (GHz): 1.602, 0.781, 0.591

Cc1cc(C)c2c(c1)NC[C@H]2COc1cccnn1, C15H17N3O:

Harmonic vibrations (cm^-1): 19, 26, 35, 37, 53, 74, 110, 166, 178, 198, 236, 258, 271, 283, 293, 356, 388, 426, 471, 481, 528, 543, 553, 564, 575, 602, 614, 619, 637, 752, 755, 790, 812, 828, 844, 851, 868, 881, 938, 960, 975, 990, 1006, 1018, 1031, 1035, 1040, 1055, 1059, 1062, 1075, 1098, 1116, 1143, 1160, 1180, 1206, 1229, 1236, 1253, 1276, 1292, 1311, 1341, 1345, 1359, 1366, 1408, 1415, 1417, 1431, 1434, 1464, 1468, 1494, 1494, 1498, 1503, 1509, 1526, 1536, 1600, 1640, 1652, 1666, 3008, 3036, 3037, 3078, 3098, 3100, 3101, 3102, 3126, 3129, 3141, 3163, 3170, 3195, 3208, 3222, 3593
Zero-point energy: 782.3 kJ/mol
Entropy at 298.15 K (vibrations below 60 cm^-1 counted as 60): 557.8 J/(mol K)
Rotational constants (GHz): 0.992, 0.191, 0.167

Cc1cc(C)c2c(c1)cc(P(C)C)c1nc(O)nnc12, C15H16N3OP:

Harmonic vibrations (cm^-1): 38, 45, 63, 66, 83, 130, 137, 168, 177, 191, 192, 207, 224, 261, 267, 280, 291, 313, 313, 347, 380, 418, 438, 487, 518, 522, 545, 550, 558, 579, 589, 613, 649, 694, 718, 726, 732, 753, 778, 831, 850, 870, 888, 902, 910, 940, 959, 974, 982, 991, 1026, 1030, 1046, 1063, 1065, 1097, 1128, 1198, 1211, 1247, 1277, 1299, 1309, 1323, 1342, 1364, 1373, 1409, 1420, 1427, 1438, 1461, 1464, 1473, 1479, 1484, 1489, 1490, 1493, 1501, 1521, 1530, 1580, 1618, 1632, 1664, 3037, 3038, 3040, 3052, 3106, 3120, 3120, 3130, 3130, 3132, 3146, 3148, 3162, 3162, 3172, 3787
Zero-point energy: 745.2 kJ/mol
Entropy at 298.15 K (vibrations below 60 cm^-1 counted as 60): 584.5 J/(mol K)
Rotational constants (GHz): 0.477, 0.237, 0.165